**Proton affinities of COC1CCCCC1SC (computed, isolated molecules, 298.15 K, ±0.02 eV)**

{"ion_formed": "COC1CCCCC1[SH+]C", "atom": "S", "proton_affinity_ev": 9.189}
{"ion_formed": "C[OH+]C1CCCCC1SC", "atom": "O", "proton_affinity_ev": 9.036}